Computed bonds broken and formed (isolated molecules, 298.15 K, bond dissociation enthalpies in kcal/mol, from a machine-learned potential, ±0.5 kcal/mol):

COCC(C)SC + OO → COC(O)C(C)SC + O; broken C-H in COCC(C)SC 93.8, O-O in OO 50.1; formed C-O in COC(O)C(C)SC 99.8, H-O in O 118.6; ΔH 143.9 - 218.4 = -74.5 kcal/mol